# Calculated bond strengths (isolated molecules, 298.15 K, some bonds left out, machine-learned potential, ±2 kJ/mol)

## CC(=O)CNC(=O)NC=O

| bond | radicals formed | bond dissociation enthalpy (kJ/mol) |
| --- | --- | --- |
| C-C | methyl radical ([CH3]) + O=[C]CNC(=O)NC=O | 358.2 |
| C-C | acetyl radical (C[C]=O) + [CH2]NC(=O)NC=O | 320.6 |
| C-N | [CH2]C(C)=O + [NH]C(=O)NC=O | 383.4 |
| C-N | CC(=O)C[NH] + O=[C]NC=O | 417.6 |
| C-N | CC(=O)CN[C]=O + [NH]C=O | 434.9 |
| C-N | CC(=O)CNC([NH])=O + formyl radical ([CH]=O) | 421.7 |
| C-H | [CH2]C(=O)CNC(=O)NC=O + hydrogen atom ([H]) | 404.7 |
| C-H | CC(=O)[CH]NC(=O)NC=O + hydrogen atom ([H]) | 351.6 |
| N-H | CC(=O)C[N]C(=O)NC=O + hydrogen atom ([H]) | 455.2 |
| N-H | CC(=O)CNC(=O)[N]C=O + hydrogen atom ([H]) | 489.7 |
| C-H | CC(=O)CNC(=O)N[C]=O + hydrogen atom ([H]) | 396.0 |

## CC(C)(C)CNc1cccc(C=O)c1

| bond | radicals formed | bond dissociation enthalpy (kJ/mol) |
| --- | --- | --- |
| C-C | methyl radical ([CH3]) + C[C](C)CNc1cccc(C=O)c1 | 364.7 |
| C-C | tert-butyl radical (C[C](C)C) + [CH2]Nc1cccc(C=O)c1 | 328.1 |
| C-N | [CH2]C(C)(C)C + [NH]c1cccc(C=O)c1 | 314.4 |
| C-N | CC(C)(C)C[NH] + O=Cc1c[c]ccc1 | 421.0 |
| C-C | CC(C)(C)CNc1c[c]ccc1 + formyl radical ([CH]=O) | 417.2 |
| C-H | [CH2]C(C)(C)CNc1cccc(C=O)c1 + hydrogen atom ([H]) | 423.5 |
| C-H | CC(C)(C)[CH]Nc1cccc(C=O)c1 + hydrogen atom ([H]) | 383.4 |
| N-H | CC(C)(C)C[N]c1cccc(C=O)c1 + hydrogen atom ([H]) | 368.9 |
| C-H | CC(C)(C)CNc1[c]ccc(C=O)c1 + hydrogen atom ([H]) | 472.6 |
| C-H | CC(C)(C)CNc1c[c]cc(C=O)c1 + hydrogen atom ([H]) | 471.2 |
| C-H | CC(C)(C)CNc1cc[c]c(C=O)c1 + hydrogen atom ([H]) | 478.9 |
| C-H | CC(C)(C)CNc1cccc([C]=O)c1 + hydrogen atom ([H]) | 381.0 |
| C-H | CC(C)(C)CNc1[c]c(C=O)ccc1 + hydrogen atom ([H]) | 475.9 |

## CC(=O)CNS(=O)(=O)c1cccc(Br)c1

| bond | radicals formed | bond dissociation enthalpy (kJ/mol) |
| --- | --- | --- |
| C-C | methyl radical ([CH3]) + O=[C]CNS(=O)(=O)c1cccc(Br)c1 | 363.7 |
| C-C | acetyl radical (C[C]=O) + [CH2]NS(=O)(=O)c1cccc(Br)c1 | 334.5 |
| C-N | [CH2]C(C)=O + [NH]S(=O)(=O)c1cccc(Br)c1 | 356.2 |
| N-S | CC(=O)C[NH] + O=[S](=O)c1cccc(Br)c1 | 315.3 |
| C-S | CC(=O)CN[S](=O)=O + Brc1c[c]ccc1 | 354.5 |
| C-Br | CC(=O)CNS(=O)(=O)c1c[c]ccc1 + bromine atom ([Br]) | 340.6 |
| C-H | [CH2]C(=O)CNS(=O)(=O)c1cccc(Br)c1 + hydrogen atom ([H]) | 405.4 |
| C-H | CC(=O)[CH]NS(=O)(=O)c1cccc(Br)c1 + hydrogen atom ([H]) | 348.0 |
| N-H | CC(=O)C[N]S(=O)(=O)c1cccc(Br)c1 + hydrogen atom ([H]) | 434.0 |
| C-H | CC(=O)CNS(=O)(=O)c1[c]ccc(Br)c1 + hydrogen atom ([H]) | 480.2 |
| C-H | CC(=O)CNS(=O)(=O)c1c[c]cc(Br)c1 + hydrogen atom ([H]) | 471.4 |
| C-H | CC(=O)CNS(=O)(=O)c1cc[c]c(Br)c1 + hydrogen atom ([H]) | 475.8 |
| C-H | CC(=O)CNS(=O)(=O)c1[c]c(Br)ccc1 + hydrogen atom ([H]) | 484.6 |

## CC(=O)NC(Br)CCF

| bond | radicals formed | bond dissociation enthalpy (kJ/mol) |
| --- | --- | --- |
| C-C | methyl radical ([CH3]) + O=[C]NC(Br)CCF | 377.2 |
| C-N | acetyl radical (C[C]=O) + [NH]C(Br)CCF | 404.4 |
| C-N | CC([NH])=O + FCC[CH]Br | 407.3 |
| C-Br | CC(=O)N[CH]CCF + bromine atom ([Br]) | 273.8 |
| C-C | CC(=O)N[CH]Br + [CH2]CF | 373.5 |
| C-F | [CH2]CC(Br)NC(C)=O + fluorine atom ([F]) | 476.4 |
| C-H | [CH2]C(=O)NC(Br)CCF + hydrogen atom ([H]) | 411.3 |
| N-H | CC(=O)[N]C(Br)CCF + hydrogen atom ([H]) | 455.5 |
| C-H | CC(=O)N[C](Br)CCF + hydrogen atom ([H]) | 408.1 |
| C-H | CC(=O)NC(Br)C[CH]F + hydrogen atom ([H]) | 421.4 |

## C=CCC(C)CCO

| bond | radicals formed | bond dissociation enthalpy (kJ/mol) |
| --- | --- | --- |
| C-C | vinyl radical ([CH]=C) + [CH2]C(C)CCO | 419.7 |
| C-C | allyl radical ([CH2]C=C) + C[CH]CCO | 305.2 |
| C-C | C=CC[CH]CCO + methyl radical ([CH3]) | 369.5 |
| C-C | C=CC[CH]C + [CH2]CO | 368.5 |
| C-C | [CH2]C(C)CC=C + [CH2]O | 360.3 |
| C-O | [CH2]CC(C)CC=C + hydroxyl radical ([OH]) | 393.3 |
| C-H | [CH]=CCC(C)CCO + hydrogen atom ([H]) | 465.4 |
| C-H | C=[C]CC(C)CCO + hydrogen atom ([H]) | 450.4 |
| C-H | C=C[CH]C(C)CCO + hydrogen atom ([H]) | 357.8 |
| C-H | [CH2]C(CC=C)CCO + hydrogen atom ([H]) | 425.4 |
| C-H | C=CCC(C)[CH]CO + hydrogen atom ([H]) | 416.5 |
| C-H | C=CCC(C)C[CH]O + hydrogen atom ([H]) | 392.4 |
| O-H | C=CCC(C)CC[O] + hydrogen atom ([H]) | 438.9 |

## NNc1oc(C(F)(F)F)c(NN)c1OCCO

| bond | radicals formed | bond dissociation enthalpy (kJ/mol) |
| --- | --- | --- |
| N-N | amino radical ([NH2]) + [NH]c1oc(C(F)(F)F)c(NN)c1OCCO | 170.0 |
| C-N | [NH]N + NNc1c(OCCO)[c]oc1C(F)(F)F | 389.3 |
| C-C | NNc1[c]oc(NN)c1OCCO + F[C](F)F | 458.6 |
| C-F | NNc1oc([C](F)F)c(NN)c1OCCO + fluorine atom ([F]) | 494.4 |
| C-N | NNc1oc(C(F)(F)F)[c]c1OCCO + [NH]N | 369.2 |
| N-N | [NH]c1c(C(F)(F)F)oc(NN)c1OCCO + amino radical ([NH2]) | 226.9 |
| C-O | NNc1[c]c(NN)c(C(F)(F)F)o1 + [O]CCO | 443.2 |
| C-O | NNc1oc(C(F)(F)F)c(NN)c1[O] + [CH2]CO | 221.4 |
| C-C | [CH2]Oc1c(NN)oc(C(F)(F)F)c1NN + [CH2]O | 371.6 |
| C-O | [CH2]COc1c(NN)oc(C(F)(F)F)c1NN + hydroxyl radical ([OH]) | 407.3 |
| N-H | [NH]Nc1oc(C(F)(F)F)c(NN)c1OCCO + hydrogen atom ([H]) | 344.4 |
| N-H | N[N]c1oc(C(F)(F)F)c(NN)c1OCCO + hydrogen atom ([H]) | 290.1 |
| N-H | N[N]c1c(C(F)(F)F)oc(NN)c1OCCO + hydrogen atom ([H]) | 320.7 |
| N-H | [NH]Nc1c(C(F)(F)F)oc(NN)c1OCCO + hydrogen atom ([H]) | 351.8 |
| C-H | NNc1oc(C(F)(F)F)c(NN)c1O[CH]CO + hydrogen atom ([H]) | 413.9 |
| C-H | NNc1oc(C(F)(F)F)c(NN)c1OC[CH]O + hydrogen atom ([H]) | 393.7 |
| O-H | NNc1oc(C(F)(F)F)c(NN)c1OCC[O] + hydrogen atom ([H]) | 463.3 |

## CC(=O)c1ccccc1N(C)C

| bond | radicals formed | bond dissociation enthalpy (kJ/mol) |
| --- | --- | --- |
| C-C | methyl radical ([CH3]) + CN(C)c1ccccc1[C]=O | 346.8 |
| C-C | acetyl radical (C[C]=O) + CN(C)c1[c]cccc1 | 389.4 |
| C-N | CC(=O)c1[c]cccc1 + C[N]C | 377.3 |
| C-N | C[N]c1ccccc1C(C)=O + methyl radical ([CH3]) | 289.0 |
| C-H | [CH2]C(=O)c1ccccc1N(C)C + hydrogen atom ([H]) | 397.3 |
| C-H | CC(=O)c1[c]cccc1N(C)C + hydrogen atom ([H]) | 475.5 |
| C-H | CC(=O)c1c[c]ccc1N(C)C + hydrogen atom ([H]) | 474.7 |
| C-H | CC(=O)c1cc[c]cc1N(C)C + hydrogen atom ([H]) | 469.6 |
| C-H | CC(=O)c1ccc[c]c1N(C)C + hydrogen atom ([H]) | 467.8 |
| C-H | [CH2]N(C)c1ccccc1C(C)=O + hydrogen atom ([H]) | 383.0 |

## CN(C)c1ccc(-c2ccccc2)cn1

| bond | radicals formed | bond dissociation enthalpy (kJ/mol) |
| --- | --- | --- |
| C-N | methyl radical ([CH3]) + C[N]c1ccc(-c2ccccc2)cn1 | 305.2 |
| C-N | C[N]C + [c]1ccc(-c2ccccc2)cn1 | 403.3 |
| C-C | CN(C)c1cc[c]cn1 + phenyl radical ([c]1ccccc1) | 501.5 |
| C-H | [CH2]N(C)c1ccc(-c2ccccc2)cn1 + hydrogen atom ([H]) | 379.3 |
| C-H | CN(C)c1[c]cc(-c2ccccc2)cn1 + hydrogen atom ([H]) | 464.6 |
| C-H | CN(C)c1c[c]c(-c2ccccc2)cn1 + hydrogen atom ([H]) | 467.5 |
| C-H | CN(C)c1ccc(-c2[c]cccc2)cn1 + hydrogen atom ([H]) | 470.4 |
| C-H | CN(C)c1ccc(-c2c[c]ccc2)cn1 + hydrogen atom ([H]) | 470.7 |
| C-H | CN(C)c1ccc(-c2cc[c]cc2)cn1 + hydrogen atom ([H]) | 472.8 |
| C-H | CN(C)c1ccc(-c2ccccc2)[c]n1 + hydrogen atom ([H]) | 443.5 |